# Vibrations, computed (gas phase, harmonic)

## CCSCC, C4H10S

Harmonic vibrations (cm^-1): 46, 121, 215, 258, 266, 342, 374, 657, 713, 742, 787, 993, 997, 1028, 1066, 1073, 1104, 1278, 1288, 1298, 1317, 1412, 1413, 1476, 1478, 1501, 1502, 1508, 1514, 3039, 3039, 3056, 3057, 3098, 3102, 3112, 3113, 3128, 3131
Zero-point energy: 3.635 eV
Entropy at 298.15 K (vibrations below 60 cm^-1 counted as 60): 341.9 J/(mol K)
Rotational constants (GHz): 5.281, 2.727, 2.188

## CCSCC(=O)O, C4H8O2S

Harmonic vibrations (cm^-1): 40, 58, 126, 171, 228, 282, 359, 425, 555, 608, 668, 706, 760, 813, 885, 922, 998, 1068, 1081, 1135, 1238, 1254, 1289, 1317, 1390, 1414, 1466, 1473, 1499, 1514, 1804, 3044, 3062, 3094, 3111, 3118, 3136, 3161, 3770
Zero-point energy: 3.288 eV
Entropy at 298.15 K (vibrations below 60 cm^-1 counted as 60): 381.6 J/(mol K)
Rotational constants (GHz): 3.438, 1.514, 1.215

## CCSCC(F)F, C4H8F2S

Harmonic vibrations (cm^-1): 38, 63, 145, 209, 233, 273, 355, 389, 459, 569, 672, 765, 796, 864, 997, 1019, 1068, 1083, 1098, 1152, 1232, 1270, 1290, 1317, 1388, 1414, 1425, 1458, 1480, 1501, 1514, 3044, 3068, 3076, 3111, 3118, 3119, 3137, 3140
Zero-point energy: 3.245 eV
Entropy at 298.15 K (vibrations below 60 cm^-1 counted as 60): 381.0 J/(mol K)
Rotational constants (GHz): 3.461, 1.298, 1.105

## CCSCC(N)=O, C4H9NOS

Harmonic vibrations (cm^-1): 30, 55, 112, 199, 249, 294, 355, 362, 425, 516, 563, 658, 683, 766, 797, 877, 912, 997, 1067, 1082, 1100, 1181, 1259, 1287, 1311, 1375, 1417, 1455, 1478, 1502, 1514, 1616, 1767, 3044, 3050, 3074, 3101, 3119, 3133, 3145, 3586, 3725
Zero-point energy: 3.611 eV
Entropy at 298.15 K (vibrations below 60 cm^-1 counted as 60): 386.3 J/(mol K)
Rotational constants (GHz): 3.074, 1.526, 1.279

## CCSCC1CC1, C6H12S

Harmonic vibrations (cm^-1): 69, 85, 136, 202, 211, 271, 341, 349, 411, 675, 737, 756, 787, 816, 841, 874, 943, 991, 998, 1047, 1065, 1078, 1080, 1124, 1142, 1204, 1223, 1259, 1270, 1289, 1310, 1408, 1413, 1467, 1474, 1476, 1500, 1508, 1517, 3037, 3041, 3062, 3089, 3106, 3112, 3132, 3140, 3146, 3169, 3227, 3241
Zero-point energy: 4.578 eV
Entropy at 298.15 K (vibrations below 60 cm^-1 counted as 60): 381.3 J/(mol K)
Rotational constants (GHz): 3.384, 1.393, 1.129

## CCSCC1CCC1, C7H14S

Harmonic vibrations (cm^-1): 41, 62, 119, 145, 163, 250, 274, 342, 380, 413, 620, 676, 743, 760, 783, 794, 858, 909, 938, 962, 984, 996, 1040, 1050, 1074, 1114, 1139, 1200, 1214, 1255, 1258, 1263, 1271, 1281, 1287, 1304, 1312, 1386, 1412, 1469, 1480, 1482, 1490, 1501, 1510, 1517, 3037, 3039, 3046, 3053, 3054, 3060, 3068, 3089, 3097, 3111, 3115, 3120, 3128, 3133
Zero-point energy: 5.373 eV
Entropy at 298.15 K (vibrations below 60 cm^-1 counted as 60): 404.5 J/(mol K)
Rotational constants (GHz): 3.187, 0.897, 0.841